# Proton affinities, calculated (isolated molecules, 298.15 K, machine-learned potential, ±2 kJ/mol)

## CC(=O)OCCc1cccc(F)c1

ion formed,atom,proton affinity (kJ/mol)
CC(=[OH+])OCCc1cccc(F)c1,O,847
CC(=O)[OH+]CCc1cccc(F)c1,O,776

## OCc1ccnc(CO)c1

ion formed,atom,proton affinity (kJ/mol)
OCc1cc[nH+]c(CO)c1,N,971
OCc1cc(C[OH2+])ccn1,O,774